Reaction energies (calculated, gas phase, 298.15 K, from a machine-learned potential, ±0.6 kcal/mol)

reaction                                   type                                heat of reaction (kcal/mol)  ΔG (kcal/mol)  log10 K
CCC(CCF)N=O + C ⇌ CCC(C)N=O + CCF          exchange of groups with methane     1.6                          -0.4           0.3
CCC(CCF)N=O + ClCl ⇌ CCC(N=O)C(Cl)CF + Cl  chlorination of a saturated carbon  -27.1                        -26.1          19.1